Bonds broken and formed, computed (gas phase, 298.15 K, bond dissociation enthalpies in kJ/mol, machine-learned potential, ±2 kJ/mol):

CC(C)N(C)c1ccccc1 + hydrogen, [H][H] → propane, CCC + CNc1ccccc1; broken C-N in CC(C)N(C)c1ccccc1 286.5, H-H in hydrogen, [H][H] 435.4; formed C-H in propane, CCC 411.8, N-H in CNc1ccccc1 369.6; ΔH 721.9 - 781.4 = -59.5 kJ/mol